One bond to hydrogen stretched or pressed, computed positions (bohr) and forces (hartree/bohr, ±0.00018). Atoms in the order of the SMILES, hydrogens last

| molecule | bond | relaxed length (bohr) | length (bohr) | force on H, away from its neighbour (hartree/bohr) | energy above the relaxed shape (hartree) |
| --- | --- | --- | --- | --- | --- |
| CC(=O)CC(=O)/C=C\F | C4–H13 | 2.061 | 2.266 | -0.0511 | 0.0058 |
| C#Cc1cc(Oc2ccccc2)[nH]n1 | C11–H20 | 2.041 | 2.654 | -0.0930 | 0.0384 |
| C[S@](=O)[C@H](c1ccccc1)c1ccc(F)cc1 | C7–H23 | 2.042 | 2.451 | -0.0814 | 0.0204 |
| COC(=O)/C=C\Cc1ccccc1 | C12–H24 | 2.043 | 2.247 | -0.0540 | 0.0061 |

CC(=O)CC(=O)/C=C\F

16
positions, forces
C -1.583 -3.632 -2.201 0.0000 -0.0001 -0.0009
C -0.305 -2.248 -0.077 -0.0010 0.0012 -0.0018
O 1.713 -2.892 0.778 0.0002 0.0004 0.0005
C -1.715 0.022 0.978 -0.0169 0.0242 -0.0345
C -0.070 1.615 2.680 0.0001 0.0018 -0.0013
O -0.480 1.736 4.934 -0.0005 -0.0004 -0.0003
C 2.062 3.065 1.602 0.0003 0.0000 0.0006
C 2.765 3.232 -0.804 -0.0002 -0.0001 0.0005
F 1.569 2.040 -2.688 0.0003 -0.0001 -0.0006
H -0.584 -5.378 -2.600 0.0000 -0.0001 0.0001
H -3.549 -4.023 -1.733 -0.0003 0.0000 0.0002
H -1.575 -2.431 -3.877 0.0000 -0.0002 0.0004
H -2.550 1.249 -0.734 0.0186 -0.0276 0.0388
H -3.297 -0.671 2.103 -0.0008 0.0011 -0.0011
H 3.176 4.107 2.960 -0.0003 -0.0003 -0.0004
H 4.351 4.321 -1.476 0.0003 0.0003 -0.0002

C#Cc1cc(Oc2ccccc2)[nH]n1

22
positions, forces
C 2.841 8.982 -2.508 -0.0002 -0.0005 0.0000
C 1.880 6.950 -2.882 0.0001 -0.0002 0.0001
C 0.752 4.529 -3.216 -0.0001 0.0002 -0.0005
C 0.182 2.755 -1.292 0.0002 0.0001 0.0010
C -0.865 0.770 -2.593 0.0001 0.0006 -0.0008
O -1.898 -1.459 -1.918 0.0004 -0.0003 0.0002
C -1.164 -2.469 0.388 -0.0013 -0.0006 0.0010
C -3.064 -3.444 1.904 -0.0008 -0.0004 -0.0001
C -2.420 -4.593 4.177 0.0011 0.0013 -0.0021
C 0.097 -4.745 4.919 0.0062 -0.0016 0.0038
C 1.977 -3.758 3.368 0.0762 -0.0047 0.0217
C 1.360 -2.618 1.083 0.0077 0.0000 0.0012
N -0.867 1.388 -5.064 -0.0001 -0.0003 0.0001
N 0.103 3.703 -5.505 0.0000 0.0000 0.0003
H 3.684 10.776 -2.204 0.0001 0.0003 0.0000
H 0.495 2.925 0.705 0.0000 0.0000 -0.0004
H -5.004 -3.301 1.288 0.0002 0.0001 0.0001
H -3.888 -5.359 5.369 0.0001 -0.0002 0.0005
H 0.593 -5.633 6.689 -0.0004 0.0002 -0.0003
H 4.524 -3.921 4.096 -0.0892 0.0057 -0.0256
H 2.807 -1.857 -0.137 -0.0002 0.0001 -0.0003
H -1.538 0.346 -6.499 0.0001 0.0002 0.0002

C[S@](=O)[C@H](c1ccccc1)c1ccc(F)cc1

30
positions, forces
C -5.016 1.924 2.806 -0.0007 -0.0002 0.0001
S -3.772 -1.069 1.787 0.0000 0.0002 0.0000
O -3.824 -2.718 4.049 0.0001 0.0000 0.0001
C -0.458 0.011 1.397 0.0000 0.0004 0.0003
C -0.369 2.011 -0.614 0.0000 0.0004 -0.0004
C 0.759 4.337 -0.092 0.0018 0.0034 0.0017
C 0.793 6.245 -1.897 0.0321 0.0638 0.0158
C -0.312 5.857 -4.247 0.0012 0.0043 -0.0008
C -1.445 3.547 -4.785 0.0002 -0.0002 0.0007
C -1.473 1.636 -2.982 -0.0004 -0.0006 -0.0005
C 1.193 -2.282 1.008 -0.0001 -0.0001 0.0003
C 1.671 -3.850 3.081 0.0000 0.0001 -0.0001
C 3.157 -5.997 2.834 -0.0001 0.0002 0.0000
C 4.163 -6.556 0.489 0.0000 0.0000 -0.0005
F 5.614 -8.624 0.237 -0.0002 0.0001 0.0000
C 3.739 -5.052 -1.602 -0.0004 0.0003 0.0007
C 2.243 -2.906 -1.325 0.0005 -0.0005 -0.0008
H -4.851 3.321 1.308 -0.0001 -0.0001 0.0000
H -6.993 1.588 3.260 0.0006 0.0001 -0.0001
H -3.998 2.505 4.496 0.0001 0.0001 0.0000
H -0.010 0.843 3.234 0.0000 -0.0001 -0.0003
H 1.609 4.650 1.740 0.0000 -0.0002 0.0002
H 1.856 8.392 -1.378 -0.0353 -0.0713 -0.0171
H -0.295 7.343 -5.647 -0.0001 -0.0004 0.0000
H -2.314 3.230 -6.608 0.0004 0.0004 0.0005
H -2.368 -0.150 -3.415 -0.0001 0.0000 0.0001
H 0.842 -3.396 4.890 0.0000 -0.0001 0.0000
H 3.535 -7.223 4.420 0.0000 -0.0001 0.0002
H 4.571 -5.550 -3.396 0.0001 0.0001 -0.0002
H 1.933 -1.708 -2.949 0.0000 -0.0001 0.0003

COC(=O)/C=C\Cc1ccccc1

25
positions, forces
C -2.215 -6.894 4.852 0.0003 -0.0006 -0.0001
O 0.095 -5.645 4.210 0.0000 0.0004 -0.0003
C -0.093 -4.028 2.257 0.0003 -0.0001 0.0001
O -2.054 -3.656 1.144 -0.0001 0.0000 0.0001
C 2.378 -2.829 1.767 0.0000 0.0000 -0.0001
C 2.940 -1.432 -0.268 -0.0001 -0.0004 0.0006
C 1.263 -0.785 -2.458 -0.0006 0.0002 0.0006
C 0.448 1.949 -2.301 0.0002 0.0001 -0.0004
C 1.670 3.816 -3.695 -0.0001 0.0005 0.0000
C 0.937 6.335 -3.497 -0.0002 -0.0009 0.0002
C -1.033 7.007 -1.897 -0.0017 0.0006 0.0015
C -2.265 5.150 -0.496 -0.0371 0.0123 0.0300
C -1.526 2.638 -0.692 -0.0019 0.0006 0.0013
H -3.636 -5.524 5.415 -0.0001 0.0002 0.0001
H -1.749 -8.141 6.409 -0.0002 0.0002 -0.0001
H -2.917 -7.966 3.247 0.0000 0.0000 0.0001
H 3.798 -3.155 3.198 -0.0002 0.0002 -0.0003
H 4.825 -0.632 -0.342 0.0001 0.0000 0.0000
H 2.329 -1.069 -4.199 0.0002 0.0000 -0.0004
H -0.386 -2.006 -2.483 0.0001 0.0000 0.0000
H 3.194 3.298 -4.958 0.0002 -0.0001 0.0000
H 1.896 7.764 -4.597 0.0000 0.0001 0.0001
H -1.612 8.958 -1.745 0.0000 0.0003 -0.0001
H -3.959 5.711 0.869 0.0407 -0.0135 -0.0329
H -2.482 1.186 0.383 0.0000 -0.0003 0.0001